A relaxed molecule: computed positions (Å); atoms in the order of the SMILES, hydrogens last

C=C/C=C(\C=O)CC#N

Double bonds: C1=C2, C3=C4, C5=O6
Triple bond: C8#N9

Angles: C1–C2–C3 121°, C2–C3–C4 127°, C3–C4–C5 123°, C3–C4–C7 123°, C5–C4–C7 114°, C4–C5–O6 122°, C4–C7–C8 113°, C7–C8–N9 178°

atom x y z
C1 2.008 -0.092 2.143
C2 1.513 0.335 0.974
C3 0.239 -0.150 0.475
C4 -0.372 0.197 -0.677
C5 0.201 1.161 -1.627
O6 -0.360 1.462 -2.661
C7 -1.703 -0.363 -1.115
C8 -2.258 -1.324 -0.168
N9 -2.670 -2.080 0.603
H10 1.470 -0.810 2.747
H11 2.956 0.267 2.516
H12 2.076 1.053 0.395
H13 -0.259 -0.872 1.116
H14 1.169 1.610 -1.370
H15 -1.597 -0.843 -2.090
H16 -2.414 0.450 -1.261